## Bond strengths of CN(C)c1nncc2cnccc12 (computed, isolated molecules, 298.15 K, machine-learned potential, ±0.02 eV)

bond: radicals formed; bond dissociation enthalpy (eV)
C-N: methyl radical, [CH3] + C[N]c1nncc2cnccc12; 3.117
C-H: [CH2]N(C)c1nncc2cnccc12 + hydrogen atom, [H]; 3.976
C-N: C[N]C + [c]1nncc2cnccc12; 4.102
C-H: CN(C)c1nncc2[c]nccc12 + hydrogen atom, [H]; 4.635
C-H: CN(C)c1nn[c]c2cnccc12 + hydrogen atom, [H]; 4.682
C-H: CN(C)c1nncc2cn[c]cc12 + hydrogen atom, [H]; 4.709
C-H: CN(C)c1nncc2cnc[c]c12 + hydrogen atom, [H]; 4.870